**Conformers (calculated, gas phase, atoms numbered as in the SMILES, hydrogens last, ±0.1 kcal/mol)**

C[C@@]1(F)CC[C@H](NN)[C@@H]2CNCC[C@@]21S(C)(=O)=O

conformer,shape,relative energy (kcal/mol)
1,C5-C6-N7-N8 76°; C6-N7-N8-H28 -153°; C13-C14-S15-C16 -70°; C1 on C2 axial; F3 on C2 equatorial; N7 on C6 axial; C10 on C9 equatorial; C13 on C14 axial; S15 on C14 equatorial; C6 on C9 axial; S15 on C14 axial; C2 on C14 equatorial; hydrogen bond N7-H···N11 1.98 Å,0.00
2,C5-C6-N7-N8 -61°; C6-N7-N8-H28 -96°; C13-C14-S15-C16 -70°; C1 on C2 axial; F3 on C2 equatorial; N7 on C6 axial; C10 on C9 equatorial; C13 on C14 axial; S15 on C14 equatorial; C6 on C9 axial; S15 on C14 axial; C2 on C14 equatorial; hydrogen bond N8-H···N11 2.24 Å,3.25
3,C5-C6-N7-N8 175°; C6-N7-N8-H28 163°; C13-C14-S15-C16 -37°,4.61
4,C5-C6-N7-N8 71°; C6-N7-N8-H28 -33°; C13-C14-S15-C16 70°,5.17

C[C@@]1(F)CC[C@H](NN)[C@@H]2CNCC[C@]21S(C)(=O)=O

conformer,shape,relative energy (kcal/mol)
1,C5-C6-N7-N8 62°; C6-N7-N8-H28 149°; C13-C14-S15-C16 46°; C1 on C2 axial; F3 on C2 equatorial; N7 on C6 axial; C10 on C9 equatorial; C13 on C14 equatorial; S15 on C14 axial; C6 on C9 equatorial; S15 on C14 axial; C2 on C14 equatorial; hydrogen bond N7-H···O17 2.08 Å,0.00
2,C5-C6-N7-N8 76°; C6-N7-N8-H28 -157°; C13-C14-S15-C16 149°; C1 on C2 axial; F3 on C2 equatorial; N7 on C6 axial; C10 on C9 equatorial; C13 on C14 equatorial; S15 on C14 axial; C6 on C9 equatorial; S15 on C14 axial; C2 on C14 equatorial,1.28
3,C5-C6-N7-N8 79°; C6-N7-N8-H28 -83°; C13-C14-S15-C16 150°; C1 on C2 axial; F3 on C2 equatorial; N7 on C6 axial; C10 on C9 equatorial; C13 on C14 equatorial; S15 on C14 axial; C6 on C9 equatorial; S15 on C14 axial; C2 on C14 equatorial,1.69
4,C5-C6-N7-N8 71°; C6-N7-N8-H28 92°; C13-C14-S15-C16 34°; C1 on C2 axial; F3 on C2 equatorial; N7 on C6 axial; C10 on C9 equatorial; C13 on C14 equatorial; S15 on C14 axial; C6 on C9 equatorial; S15 on C14 axial; C2 on C14 equatorial,2.17
5,C5-C6-N7-N8 173°; C6-N7-N8-H28 -69°; C13-C14-S15-C16 39°; C1 on C2 axial; F3 on C2 equatorial; N7 on C6 axial; C10 on C9 equatorial; C13 on C14 equatorial; S15 on C14 axial; C6 on C9 equatorial; S15 on C14 axial; C2 on C14 equatorial; hydrogen bond N7-H···O18 2.12 Å,2.99

C[C@@]1(F)CC[C@@H](S)CC[C@H]1CSc1cnncn1

conformer,shape,relative energy (kcal/mol)
1,C5-C6-S7-H27 -53°; C9-C10-C11-S12 -147°; C10-C11-S12-C13 77°; C11-S12-C13-C14 179°,0.00
2,C5-C6-S7-H27 -67°; C9-C10-C11-S12 69°; C10-C11-S12-C13 -101°; C11-S12-C13-C14 177°,0.24
3,C5-C6-S7-H27 -49°; C9-C10-C11-S12 -68°; C10-C11-S12-C13 -81°; C11-S12-C13-C14 179°,0.26
4,C5-C6-S7-H27 52°; C9-C10-C11-S12 -58°; C10-C11-S12-C13 -81°; C11-S12-C13-C14 178°,0.79
5,C5-C6-S7-H27 -177°; C9-C10-C11-S12 -68°; C10-C11-S12-C13 100°; C11-S12-C13-C14 -178°,0.82